# Calculated heats of reaction (isolated molecules, 298.15 K, from a machine-learned potential, ±2 kJ/mol)

reaction                                                            reaction enthalpy (kJ/mol)
CCNCCN + chlorine, ClCl ⇌ CC(Cl)NCCN + hydrogen chloride, Cl        -151.0
CCNCCN + chlorine, ClCl ⇌ NCCNCCCl + hydrogen chloride, Cl          -122.1
COC[SiH3] + chlorine, ClCl ⇌ [SiH3]COCCl + hydrogen chloride, Cl    -135.5
COC[SiH3] + chlorine, ClCl ⇌ COC([SiH3])Cl + hydrogen chloride, Cl  -136.8
CCNC(=O)NC=O + hydrogen peroxide, OO ⇌ CCNC(=O)NC(=O)O + water, O   -350.2
CCNC(=O)NC=O + water, O ⇌ CCNC(N)=O + formic acid, O=CO             17.9